**Conformers (calculated, gas phase, atoms numbered as in the SMILES, hydrogens last, machine-learned potential, ±0.1 kcal/mol)**

**Nc1cc(C(F)(F)F)c(/C=N/O)c(OC(F)(F)F)n1**

conformer: shape | relative energy (kcal/mol)
- 1: H20-N1-C2-C3 -23°; C3-C4-C5-F6 103°; C4-C9-C10-N11 40°; C10-N11-O12-H24 -180°; C9-C13-O14-C15 -178° | 0.00
- 2: H20-N1-C2-C3 -166°; C3-C4-C5-F6 114°; C4-C9-C10-N11 -152°; C10-N11-O12-H24 180°; C9-C13-O14-C15 178° | 0.14

**Nc1cc(C(F)(F)F)c(/C=N\O)c(OC(F)(F)F)n1**

- 1: H20-N1-C2-C3 -166°; C3-C4-C5-F6 -120°; C4-C9-C10-N11 120°; C10-N11-O12-H24 180°; C9-C13-O14-C15 171° | 0.00
- 2: H20-N1-C2-C3 166°; C3-C4-C5-F6 120°; C4-C9-C10-N11 121°; C10-N11-O12-H24 -180°; C9-C13-O14-C15 165° | 0.01

**CC(C)(C)[C@@H]1CCC[C@@H]1Cc1ccccc1**

- 1: C1-C2-C5-C6 48°; C8-C9-C10-C11 59°; C9-C10-C11-C12 68° | 0.00
- 2: C1-C2-C5-C6 -64°; C8-C9-C10-C11 146°; C9-C10-C11-C12 139° | 2.47
- 3: C1-C2-C5-C6 -56°; C8-C9-C10-C11 60°; C9-C10-C11-C12 77° | 2.54
- 4: C1-C2-C5-C6 68°; C8-C9-C10-C11 63°; C9-C10-C11-C12 -102° | 2.95
- 5: C1-C2-C5-C6 -55°; C8-C9-C10-C11 172°; C9-C10-C11-C12 158° | 3.98

**CC(C)(C)[C@@H]1CCC[C@H]1Cc1ccccc1**

- 1: C1-C2-C5-C6 -56°; C8-C9-C10-C11 -176°; C9-C10-C11-C12 75° | 0.00
- 2: C1-C2-C5-C6 65°; C8-C9-C10-C11 -68°; C9-C10-C11-C12 108° | 0.14
- 3: C1-C2-C5-C6 54°; C8-C9-C10-C11 -63°; C9-C10-C11-C12 101° | 0.40
- 4: C1-C2-C5-C6 63°; C8-C9-C10-C11 56°; C9-C10-C11-C12 90° | 1.24

**CC[C@@]12CCC[C@@H]1C[C@@H](Sc1nnnn1C(F)(F)F)C2**

- 1: C1-C2-C3-C4 -173°; C8-C9-S10-C11 -78°; C9-S10-C11-N12 1°; N14-N15-C16-F17 35° | 0.00
- 2: C1-C2-C3-C4 -52°; C8-C9-S10-C11 -170°; C9-S10-C11-N12 7°; N14-N15-C16-F17 154° | 0.05
- 3: C1-C2-C3-C4 62°; C8-C9-S10-C11 -170°; C9-S10-C11-N12 7°; N14-N15-C16-F17 152° | 0.24
- 4: C1-C2-C3-C4 -63°; C8-C9-S10-C11 -74°; C9-S10-C11-N12 -5°; N14-N15-C16-F17 -36° | 0.98
- 5: C1-C2-C3-C4 71°; C8-C9-S10-C11 63°; C9-S10-C11-N12 -1°; N14-N15-C16-F17 -135° | 1.19

**COC(=O)[C@@H](CN)CC(C)C**

- 1: C1-O2-C3-O4 -2°; O2-C3-C5-C6 163°; C3-C5-C6-N7 72°; C5-C6-N7-H18 173°; C3-C5-C8-C9 -179° | 0.00
- 2: C1-O2-C3-O4 -2°; O2-C3-C5-C6 134°; C3-C5-C6-N7 70°; C5-C6-N7-H18 -62°; C3-C5-C8-C9 59°; hydrogen bond N7-H···O4 2.25 Å | 0.70
- 3: C1-O2-C3-O4 -1°; O2-C3-C5-C6 129°; C3-C5-C6-N7 69°; C5-C6-N7-H18 67°; C3-C5-C8-C9 180° | 1.03
- 4: C1-O2-C3-O4 0°; O2-C3-C5-C6 99°; C3-C5-C6-N7 -170°; C5-C6-N7-H18 -168°; C3-C5-C8-C9 82° | 1.29
- 5: C1-O2-C3-O4 -1°; O2-C3-C5-C6 165°; C3-C5-C6-N7 -63°; C5-C6-N7-H18 76°; C3-C5-C8-C9 131° | 1.40